Distorted molecules, calculated positions (Å) and forces (eV/Å, ±0.009). Atoms in the order of the SMILES, hydrogens last

Br[C@H]1C=CCCC1

Energy above the relaxed shape: 4.995 eV

atom	x (Å)	y (Å)	z (Å)	Fx (eV/Å)	Fy (eV/Å)	Fz (eV/Å)
Br1	0.802	-0.002	-2.858	-0.462	-0.445	-0.229
C2	1.021	-0.176	-0.865	10.124	5.922	-5.967
C3	1.043	1.205	-0.450	-7.257	0.052	6.950
C4	0.039	1.498	0.606	1.028	-5.423	-3.496
C5	-1.165	0.398	1.147	2.892	1.620	-4.387
C6	-0.993	-0.805	0.061	-5.222	1.069	-0.655
C7	0.518	-1.236	-0.309	-9.255	-4.787	7.586
H8	2.138	-0.405	-0.911	-0.695	0.272	-0.361
H9	1.711	1.992	-0.504	1.664	0.777	-1.250
H10	-0.039	2.443	0.922	-0.121	3.460	1.482
H11	-0.812	-0.020	2.067	-0.390	0.310	0.971
H12	-2.153	0.994	1.086	1.586	-1.496	0.451
H13	-1.671	-0.357	-1.007	2.205	-1.601	3.009
H14	-1.681	-1.646	0.553	1.685	1.239	-1.507
H15	0.709	-1.481	0.782	1.367	0.287	-1.347
H16	0.278	-2.118	-0.814	0.850	-1.254	-1.251

OB(O)[C@H]1C=C1c1cccs1

Energy above the relaxed shape: 3.301 eV

atom	x (Å)	y (Å)	z (Å)	Fx (eV/Å)	Fy (eV/Å)	Fz (eV/Å)
O1	1.005	-2.107	-1.633	5.782	1.619	-2.499
B2	0.140	-2.112	-0.761	-10.358	-6.729	-3.531
O3	-1.123	-3.085	-1.533	1.711	1.770	1.979
C4	-0.385	-1.767	0.492	-0.294	1.706	3.870
C5	0.820	-1.509	1.398	0.438	0.701	0.674
C6	0.284	-0.451	0.877	0.549	0.596	0.841
C7	0.172	0.953	0.658	-0.050	-0.056	0.030
C8	-0.758	1.589	-0.130	-0.065	0.030	-0.058
C9	-0.595	2.996	-0.139	-0.014	-0.031	0.000
C10	0.453	3.404	0.639	0.014	-0.027	0.001
S11	1.246	2.087	1.388	0.036	0.012	0.046
H12	1.619	-1.565	-1.133	2.008	0.612	-0.763
H13	-0.860	-3.377	-2.408	0.256	0.153	0.064
H14	-1.329	-1.991	0.983	0.087	-0.269	-0.666
H15	1.544	-1.975	2.037	-0.081	-0.049	0.033
H16	-1.520	1.050	-0.670	-0.014	-0.007	-0.017
H17	-1.222	3.676	-0.694	-0.005	-0.005	-0.002
H18	0.799	4.410	0.809	0.001	-0.025	-0.002

CC(=O)CNC(=O)[C@H](N)CCO

Energy above the relaxed shape: 0.326 eV

atom	x (Å)	y (Å)	z (Å)	Fx (eV/Å)	Fy (eV/Å)	Fz (eV/Å)
C1	1.206	-2.694	-2.292	0.997	0.512	0.195
C2	0.380	-1.760	-1.480	-1.096	0.972	0.403
O3	-0.101	-0.713	-1.887	0.623	-0.664	-0.279
C4	0.090	-2.203	-0.053	-0.261	0.947	0.200
N5	-0.435	-1.132	0.787	0.322	-2.260	-1.059
C6	0.383	-0.142	1.132	-3.726	2.218	0.632
O7	1.548	-0.111	0.953	3.555	-0.344	-0.501
C8	-0.382	1.100	1.708	1.118	-1.179	1.886
N9	-1.817	0.894	1.673	-0.264	0.307	-1.075
C10	0.129	2.382	1.097	1.060	-0.679	-1.357
C11	0.143	2.313	-0.448	-0.001	-0.009	0.491
O12	-1.110	1.824	-0.930	0.192	0.315	-0.066
H13	2.269	-2.595	-1.950	-0.853	-0.195	-0.279
H14	0.881	-3.709	-2.162	-0.034	-0.497	0.251
H15	1.136	-2.442	-3.331	0.072	0.213	-0.469
H16	-0.614	-3.018	-0.104	-0.247	-0.311	0.075
H17	1.016	-2.567	0.340	0.532	-0.331	0.485
H18	-1.423	-1.027	0.910	-0.179	0.374	0.120
H19	-0.060	1.100	2.787	-0.367	0.007	-0.819
H20	-2.150	1.370	0.825	-0.023	-0.388	0.418
H21	-2.250	1.337	2.454	-0.243	0.239	0.468
H22	-0.480	3.184	1.434	-0.583	0.776	0.248
H23	1.161	2.575	1.411	-0.186	-0.051	0.065
H24	0.942	1.639	-0.802	-0.217	0.383	0.273
H25	0.326	3.319	-0.831	-0.046	-0.104	-0.178
H26	-0.907	0.986	-1.350	-0.145	-0.252	-0.131

COC(=O)/C=C/[C@H](C=O)C(=O)O

Energy above the relaxed shape: 7.935 eV

atom	x (Å)	y (Å)	z (Å)	Fx (eV/Å)	Fy (eV/Å)	Fz (eV/Å)
C1	2.365	-3.063	-1.791	0.759	4.242	-1.312
O2	1.411	-2.370	-0.812	-0.335	-1.559	0.404
C3	0.921	-1.024	-0.966	8.366	-4.237	-6.112
O4	1.506	-0.449	-1.885	-2.280	0.944	1.242
C5	0.148	-0.704	0.087	3.107	18.336	-11.913
C6	-0.357	0.540	0.008	0.835	2.300	-1.335
C7	-1.368	1.100	1.027	5.013	-4.673	2.835
C8	-2.557	1.256	0.359	-7.592	-3.403	0.417
O9	-3.622	0.567	0.473	3.147	0.791	0.499
C10	-0.811	2.389	1.661	-4.264	-1.530	-13.550
O11	-0.836	3.245	0.802	1.565	2.228	1.120
O12	-0.681	2.289	2.802	5.022	4.636	12.825
H13	1.868	-2.995	-2.842	0.950	-0.538	1.977
H14	3.350	-2.364	-1.856	-2.344	-1.438	0.070
H15	2.773	-4.050	-1.491	-1.365	0.633	0.345
H16	-0.091	-1.292	0.581	-6.696	-16.400	14.531
H17	0.046	1.235	-0.891	-1.143	-1.611	2.264
H18	-1.377	0.190	1.736	-0.688	1.644	-0.503
H19	-2.729	1.986	-0.289	0.402	3.664	-2.923
H20	-0.100	3.374	3.108	-2.458	-4.030	-0.883

C=C(C)/C=C\c1ccccc1

Energy above the relaxed shape: 9.432 eV

atom	x (Å)	y (Å)	z (Å)	Fx (eV/Å)	Fy (eV/Å)	Fz (eV/Å)
C1	-1.854	-3.080	0.235	5.317	5.609	-4.974
C2	-1.043	-1.985	0.167	-4.911	-2.588	7.945
C3	-0.299	-1.734	-0.881	-12.445	0.647	-9.939
C4	-1.168	-1.190	1.402	3.735	6.265	-2.802
C5	-0.669	0.238	1.600	-1.756	-8.075	-7.411
C6	0.236	0.921	0.653	-6.007	-2.374	3.818
C7	1.465	0.783	0.851	9.226	2.631	-5.333
C8	2.353	1.353	-0.128	-2.445	5.277	-2.542
C9	1.813	2.508	-1.129	-1.735	-2.054	2.774
C10	0.369	2.787	-1.053	5.556	-4.210	1.651
C11	-0.193	1.814	-0.161	-7.805	7.248	-5.371
H12	-1.846	-3.618	-0.582	-0.141	-2.995	-4.044
H13	-2.282	-3.441	0.957	-4.724	-2.961	7.904
H14	-0.527	-2.336	-1.905	0.315	0.734	2.642
H15	0.517	-1.483	-0.981	15.035	3.864	-0.219
H16	-0.755	-0.574	-1.316	0.922	-2.655	0.886
H17	-1.895	-1.574	1.998	-1.504	-0.789	2.412
H18	-0.718	0.395	2.526	-0.510	2.553	7.295
H19	2.006	0.192	1.386	2.155	-3.818	4.183
H20	3.406	1.526	-0.152	0.721	-1.136	0.686
H21	2.477	3.140	-1.731	0.010	-0.668	0.267
H22	-0.068	3.483	-1.712	-0.980	0.571	-0.137
H23	-1.352	2.045	-0.162	1.973	-1.073	0.313

O=C(CO)[C@H](O)OC(F)(F)F

Energy above the relaxed shape: 1.205 eV

atom	x (Å)	y (Å)	z (Å)	Fx (eV/Å)	Fy (eV/Å)	Fz (eV/Å)
O1	1.668	-1.289	0.893	-1.337	0.588	-0.960
C2	0.586	-0.908	0.439	0.790	-0.805	1.492
C3	-0.732	-1.361	1.182	0.367	1.580	-5.606
O4	-0.536	-2.131	2.215	2.622	-2.309	2.781
C5	0.549	0.066	-0.789	-0.302	-1.179	1.678
O6	1.748	0.195	-1.378	2.122	-0.992	1.041
O7	0.138	1.233	-0.180	-1.385	2.714	0.491
C8	-0.704	2.080	-0.965	-0.955	-1.855	8.429
F9	-1.861	1.441	-1.070	-0.585	0.366	-0.743
F10	-0.904	3.218	-0.229	0.071	-1.342	-0.776
F11	-0.179	2.345	-2.003	2.250	1.660	-6.631
H12	-1.278	-1.871	0.300	0.279	0.485	1.190
H13	-1.247	-0.446	1.386	-0.623	0.575	0.319
H14	0.452	-2.338	2.264	-1.769	0.367	-0.042
H15	-0.200	-0.270	-1.449	-0.777	-0.449	-1.196
H16	2.389	-0.114	-0.657	-0.769	0.596	-1.467

O=[N+]([O-])c1ccc(CCCBr)cc1

Energy above the relaxed shape: 8.595 eV

atom	x (Å)	y (Å)	z (Å)	Fx (eV/Å)	Fy (eV/Å)	Fz (eV/Å)
O1	-2.268	4.025	-0.081	-0.195	-5.431	2.186
N2	-2.546	2.739	0.450	-0.892	5.241	-2.717
O3	-3.649	2.599	0.994	2.560	-0.920	-0.534
C4	-1.582	1.509	-0.007	-1.380	12.259	0.288
C5	-2.087	0.428	0.264	-9.519	-6.163	4.550
C6	-1.371	-0.610	0.003	0.924	-6.895	0.325
C7	-0.135	-0.296	-0.491	2.633	-12.649	-1.443
C8	0.862	-1.650	-0.871	0.418	0.901	0.558
C9	1.613	-2.115	0.456	-12.394	-3.486	-3.510
C10	2.143	-1.069	0.908	10.379	10.024	9.761
Br11	3.750	-0.421	-0.147	-0.009	-0.213	-0.013
C12	0.319	0.753	-1.013	0.379	7.835	-0.826
C13	-0.506	1.835	-0.672	3.981	5.383	-1.703
H14	-3.144	0.343	0.724	1.892	0.333	-0.784
H15	-1.785	-1.751	0.209	1.519	3.137	-0.616
H16	1.744	-1.460	-1.631	-2.187	0.132	1.238
H17	0.370	-2.575	-1.127	-0.917	0.243	-0.795
H18	0.683	-2.330	1.204	2.283	-0.570	-1.524
H19	2.192	-2.796	0.075	3.191	-4.527	-0.703
H20	2.684	-1.294	1.996	-0.608	0.165	-2.366
H21	1.883	-0.065	1.245	-1.880	-0.443	-0.965
H22	1.241	1.007	-1.447	1.062	-0.603	-0.605
H23	-0.178	3.049	-0.797	-1.237	-3.751	0.198

CC(=O)NCNC(=O)Cc1ccc(Cl)cc1

Energy above the relaxed shape: 0.526 eV

atom	x (Å)	y (Å)	z (Å)	Fx (eV/Å)	Fy (eV/Å)	Fz (eV/Å)
C1	-2.252	-1.249	0.929	-0.046	-0.001	0.006
C2	-1.239	-1.846	-0.007	0.004	-0.012	-0.061
O3	-1.369	-1.823	-1.222	-0.001	0.002	0.042
N4	-0.139	-2.405	0.575	0.015	-0.007	-0.003
C5	0.984	-2.749	-0.272	-0.009	-0.006	0.005
N6	1.534	-1.596	-0.952	-0.007	-0.039	0.069
C7	2.146	-0.640	-0.193	-0.054	-0.111	-0.325
O8	2.556	-0.859	0.932	0.024	0.077	0.033
C9	2.197	0.740	-0.821	0.212	-0.172	-3.308
C10	0.930	1.460	-0.424	-0.028	-0.026	-0.237
C11	-0.172	1.498	-1.276	-0.006	-0.003	0.035
C12	-1.367	2.083	-0.876	-0.026	0.007	0.013
C13	-1.453	2.638	0.392	-0.022	0.003	0.000
Cl14	-2.940	3.365	0.906	0.016	-0.007	-0.004
C15	-0.370	2.612	1.262	-0.033	0.030	0.036
C16	0.815	2.019	0.850	0.073	-0.027	-0.021
H17	-3.248	-1.432	0.535	0.020	0.005	0.003
H18	-2.093	-0.170	0.960	0.003	0.010	-0.001
H19	-2.175	-1.646	1.938	0.006	-0.004	0.009
H20	0.056	-2.183	1.536	0.001	0.002	0.001
H21	1.754	-3.196	0.347	-0.004	0.004	-0.004
H22	0.653	-3.457	-1.026	0.008	0.014	0.012
H23	0.980	-1.274	-1.729	0.023	0.023	-0.017
H24	2.289	0.660	-2.122	-0.254	0.240	3.919
H25	3.073	1.252	-0.430	0.036	0.000	-0.184
H26	-0.109	1.057	-2.262	0.019	0.003	-0.012
H27	-2.223	2.103	-1.535	0.015	0.004	0.005
H28	-0.459	3.051	2.246	0.005	-0.019	-0.027
H29	1.657	1.975	1.526	0.005	0.008	0.013